Calculated isomers (isolated molecules, 298.15 K)

C15H25N2O3PS (±0.9 kcal/mol):

| isomer | relative enthalpy (kcal/mol) |
| --- | --- |
| CP(C)[C@@]1(NS(=O)(=O)c2ccccc2)CCCCC[C@@H]1NO | 53.1 |
| COC(=O)C[P@@](C)[C@@]1(OC)C[C@@H](C)CC[C@@H]1Cc1ncsn1 | 10.9 |
| CP(C)[C@@H]1N[C@H](C(=O)O)[C@@H]2SC[C@@H]2[C@@H]1C(=O)NC1CCCC1 | 0.0 |

C9H10 (±0.4 kcal/mol):

| isomer | relative enthalpy (kcal/mol) |
| --- | --- |
| C#C[C@@H]1CC[C@H]1C#CC | 47.0 |
| C=CC1C=CC=CC=C1 | 0.0 |

C10H14N2O2 (±0.2 kcal/mol):

| isomer | relative enthalpy (kcal/mol) |
| --- | --- |
| C[C@@H](CNO)c1cccc(/C=N\O)c1 | 2.1 |
| C[C@@H](CNO)c1cccc(/C=N/O)c1 | 0.0 |

C10H10F3N5O (±0.3 kcal/mol):

| isomer | relative enthalpy (kcal/mol) |
| --- | --- |
| C[C@@]1(C(=O)N(C#N)c2c[nH]cn2)[C@@H](C(F)F)[C@@]1(N)F | 1.0 |
| C[C@@]1(C(=O)N(C#N)c2c[nH]cn2)[C@H](C(F)F)[C@]1(N)F | 0.5 |
| C[C@@]1(C(=O)N(C#N)c2c[nH]cn2)[C@H](C(F)F)[C@@]1(N)F | 0.3 |
| C[C@@]1(C(=O)N(C#N)c2c[nH]cn2)[C@@H](C(F)F)[C@]1(N)F | 0.0 |